Computed vibrations (isolated molecules, harmonic):

**CO/C=C/[C@H](C=O)[S@@](C)=O, C6H10O3S**

Frequencies (harmonic, cm-1): 50, 57, 71, 79, 132, 198, 215, 241, 248, 285, 300, 322, 348, 404, 426, 612, 635, 702, 736, 835, 938, 943, 953, 977, 982, 1026, 1115, 1156, 1183, 1184, 1211, 1247, 1283, 1334, 1343, 1391, 1418, 1457, 1469, 1478, 1504, 1515, 1699, 1759, 3009, 3027, 3051, 3068, 3097, 3159, 3161, 3168, 3188, 3219
Zero-point energy: 410 kJ/mol
Entropy at 298.15 K (vibrations below 60 cm^-1 counted as 60): 456.8 J/(mol K)
Rotational constants (GHz): 1.773, 0.660, 0.580

**CO/C=C\[C@H](C=O)[S@](C)=O, C6H10O3S**

Frequencies (harmonic, cm-1): 45, 52, 69, 81, 130, 163, 186, 211, 226, 254, 292, 324, 369, 412, 462, 610, 695, 722, 736, 786, 899, 941, 945, 951, 980, 1047, 1104, 1132, 1156, 1172, 1185, 1221, 1280, 1309, 1330, 1406, 1435, 1449, 1468, 1491, 1505, 1515, 1716, 1767, 3004, 3030, 3051, 3063, 3103, 3158, 3160, 3165, 3169, 3223
Zero-point energy: 409 kJ/mol
Entropy at 298.15 K (vibrations below 60 cm^-1 counted as 60): 461.3 J/(mol K)
Rotational constants (GHz): 1.492, 0.796, 0.570

**CO/C=C\[C@H](C=O)c1ccc(Cl)cc1, C11H11ClO2**

Frequencies (harmonic, cm-1): 14, 29, 51, 61, 72, 120, 159, 178, 189, 212, 280, 327, 344, 390, 414, 415, 502, 547, 624, 652, 684, 726, 740, 761, 804, 840, 843, 922, 927, 964, 970, 983, 1036, 1052, 1119, 1122, 1130, 1158, 1185, 1199, 1200, 1222, 1250, 1280, 1313, 1314, 1342, 1407, 1430, 1441, 1488, 1506, 1514, 1529, 1621, 1642, 1717, 1777, 2934, 3025, 3038, 3095, 3158, 3166, 3176, 3187, 3211, 3212, 3222
Zero-point energy: 509 kJ/mol
Entropy at 298.15 K (vibrations below 60 cm^-1 counted as 60): 504.9 J/(mol K)
Rotational constants (GHz): 0.862, 0.335, 0.261

**CO/C=C/[C@H](Cl)C=O, C5H7ClO2**

Frequencies (harmonic, cm-1): 57, 71, 105, 150, 251, 263, 307, 322, 384, 412, 478, 652, 741, 825, 971, 977, 1000, 1090, 1148, 1184, 1195, 1221, 1240, 1283, 1334, 1388, 1408, 1478, 1505, 1516, 1700, 1786, 2951, 3029, 3100, 3129, 3171, 3198, 3205
Zero-point energy: 300 kJ/mol
Entropy at 298.15 K (vibrations below 60 cm^-1 counted as 60): 398.3 J/(mol K)
Rotational constants (GHz): 2.484, 0.867, 0.709